Calculated positions (Å) and forces (meV/Å, ±9), a distorted molecule. Atoms in the order of the SMILES, hydrogens last

## COCCSCOC

Energy above the relaxed shape: 5223 meV

20
positions, forces
C 1.765 0.691 2.654 -2854 -511 -4319
O 0.872 -0.395 2.368 866 -451 931
C 0.210 -0.101 1.223 2671 274 -1575
C -0.654 -1.170 0.870 -2628 -4997 -2867
S -1.910 -0.779 -0.428 212 469 -268
C -0.660 -0.844 -2.012 -11927 -9066 533
O -0.005 0.115 -2.064 10284 9238 -605
C -0.504 1.391 -2.385 6008 -918 -9239
H 1.140 1.498 2.966 694 1101 149
H 2.496 0.669 1.831 -705 1670 -582
H 2.313 0.164 3.222 4053 -2190 6137
H -0.512 0.567 1.446 -1871 3652 412
H 0.979 0.292 0.471 -1457 -645 347
H -0.286 -2.142 0.350 266 1454 1623
H -1.337 -1.456 1.701 920 73 -226
H -0.384 -1.856 -1.803 1723 -215 -148
H -1.500 -0.916 -2.793 890 -71 452
H -1.113 1.547 -1.666 -4797 2311 4181
H -0.812 1.310 -3.625 -386 262 3661
H 0.421 2.108 -2.583 -1965 -1442 1403